Isomers of C9H16O2 (calculated, gas phase, 298.15 K, from a machine-learned potential, ±0.5 kcal/mol)

isomer: relative enthalpy (kcal/mol)
CC(=O)C[C@@H]1O[C@H]1C(C)(C)C: 38.5
CC(=O)CC[C@@H](O)C1CCC1: 36.4
C1CO[C@@H]2CCCOC[C@H]2C1: 34.5
COC(=O)/C(C)=C/C(C)(C)C: 22.9
CC[C@@H]1C[C@H](CO)CCC1=O: 17.0
CC(C)(C)C/C=C/CC(=O)O: 12.4
CC(=O)OCCC1CCCC1: 10.4
COC(=O)C1(C)CCCCC1: 5.5
COC(=O)[C@H]1CC[C@H](C)CC1: 5.4
COC(=O)[C@@H]1CCC[C@H](C)C1: 5.4
CC1(C(=O)O)CCCCCC1: 2.1
CC(=O)O[C@H]1CC[C@H](C)CC1: 0.0